# Geometry and vibrations, computed (isolated molecules, Å, at the energy minimum)

## NCC(O)=S, C2H5NOS

Harmonic vibrations (cm^-1): 59, 272, 306, 405, 483, 537, 787, 868, 905, 931, 1054, 1150, 1166, 1304, 1355, 1384, 1475, 1507, 1665, 3078, 3129, 3385, 3546, 3634
Zero-point energy: 205.6 kJ/mol
Entropy at 298.15 K (vibrations below 60 cm^-1 counted as 60): 319.4 J/(mol K)
Rotational constants (GHz): 9.396, 2.507, 2.030

10
NCC(O)=S
N -1.2305 -0.1673 -0.1629
C 0.0696 0.4227 -0.4798
C 1.1434 -0.1295 0.4534
O 0.6473 -0.8309 1.4583
S 2.7256 0.1540 0.2331
H -1.9655 0.5215 -0.1424
H -1.4911 -0.8823 -0.8257
H 0.0372 1.4995 -0.3229
H 0.3887 0.2554 -1.5057
H -0.3246 -0.8431 1.2946

## Nc1ccc(C(=S)CC(F)F)cc1, C9H9F2NS

Harmonic vibrations (cm^-1): 34, 60, 66, 86, 152, 189, 269, 293, 324, 355, 387, 414, 433, 446, 482, 522, 527, 572, 626, 648, 724, 750, 823, 839, 849, 883, 948, 968, 991, 1027, 1081, 1085, 1105, 1143, 1151, 1191, 1209, 1230, 1304, 1329, 1331, 1350, 1369, 1404, 1417, 1474, 1488, 1554, 1616, 1647, 1670, 3085, 3114, 3144, 3177, 3180, 3203, 3224, 3587, 3698
Zero-point energy: 438.1 kJ/mol
Entropy at 298.15 K (vibrations below 60 cm^-1 counted as 60): 461.1 J/(mol K)
Rotational constants (GHz): 1.203, 0.398, 0.315

22
Nc1ccc(C(=S)CC(F)F)cc1
N 0.3501 3.5439 -1.7707
C 0.1664 2.2546 -1.3134
C 0.6659 1.8579 -0.0700
C 0.5345 0.5479 0.3545
C -0.1126 -0.4149 -0.4355
C -0.2832 -1.7956 0.0113
S -1.3038 -2.8613 -0.7047
C 0.4998 -2.2763 1.2151
C -0.3552 -2.2946 2.4596
F 0.3621 -2.8058 3.4938
F -0.7074 -1.0281 2.8146
C -0.6155 0.0004 -1.6805
C -0.4749 1.2997 -2.1161
H -0.2795 3.8528 -2.4899
H 0.5290 4.2419 -1.0707
H 1.1585 2.5827 0.5646
H 0.9119 0.2903 1.3318
H 0.8097 -3.3027 1.0327
H 1.3845 -1.6762 1.4182
H -1.2654 -2.8796 2.3436
H -1.1171 -0.7272 -2.3025
H -0.8575 1.5902 -3.0859